Bond strengths, calculated (isolated molecules, 298.15 K, ±2 kJ/mol)

N#CCc1cccc(C=COc2ccccc2)c1:

bond: radicals formed; bond dissociation enthalpy (kJ/mol)
C-C: N#CCc1c[c]ccc1 + [CH]=COc1ccccc1; 505
C-H: N#CCc1cccc(C=COc2[c]cccc2)c1 + [H] (hydrogen atom); 477
C-H: N#CCc1cccc(C=COc2cc[c]cc2)c1 + [H] (hydrogen atom); 475
C-H: N#CCc1cc[c]c(C=COc2ccccc2)c1 + [H] (hydrogen atom); 474
C-H: N#CCc1[c]ccc(C=COc2ccccc2)c1 + [H] (hydrogen atom); 473
C-H: N#CCc1cccc(C=COc2c[c]ccc2)c1 + [H] (hydrogen atom); 472
C-H: N#CCc1c[c]cc(C=COc2ccccc2)c1 + [H] (hydrogen atom); 472
C-H: N#CCc1[c]c(C=COc2ccccc2)ccc1 + [H] (hydrogen atom); 471
C-C: [C]#N + [CH2]c1cccc(C=COc2ccccc2)c1; 456
C-H: N#CCc1cccc(C=[C]Oc2ccccc2)c1 + [H] (hydrogen atom); 454
C-H: N#CCc1cccc([C]=COc2ccccc2)c1 + [H] (hydrogen atom); 448
C-C: [CH2]C#N + [c]1cccc(C=COc2ccccc2)c1; 402
C-H: N#C[CH]c1cccc(C=COc2ccccc2)c1 + [H] (hydrogen atom); 346
C-O: [CH]=Cc1cccc(CC#N)c1 + [O]c1ccccc1 (phenoxy radical); 340
C-O: N#CCc1cccc(C=C[O])c1 + [c]1ccccc1 (phenyl radical); 302

N#Cc1cccc(C=CCC(=O)O)c1:

C-C: [C]#N + O=C(O)CC=Cc1c[c]ccc1; 559
C-C: N#Cc1c[c]ccc1 + [CH]=CCC(=O)O; 492
C-H: N#Cc1[c]ccc(C=CCC(=O)O)c1 + [H] (hydrogen atom); 481
C-H: N#Cc1[c]c(C=CCC(=O)O)ccc1 + [H] (hydrogen atom); 480
C-H: N#Cc1c[c]cc(C=CCC(=O)O)c1 + [H] (hydrogen atom); 474
C-H: N#Cc1cc[c]c(C=CCC(=O)O)c1 + [H] (hydrogen atom); 472
O-H: N#Cc1cccc(C=CCC([O])=O)c1 + [H] (hydrogen atom); 461
C-H: N#Cc1cccc(C=[C]CC(=O)O)c1 + [H] (hydrogen atom); 460
C-O: N#Cc1cccc(C=CC[C]=O)c1 + [OH] (hydroxyl radical); 458
C-H: N#Cc1cccc([C]=CCC(=O)O)c1 + [H] (hydrogen atom); 441
C-C: [CH]=Cc1cccc(C#N)c1 + [CH2]C(=O)O; 406
C-H: N#Cc1cccc(C=C[CH]C(=O)O)c1 + [H] (hydrogen atom); 325
C-C: [CH2]C=Cc1cccc(C#N)c1 + O=[C]O; 307

NC(=O)C=Cc1ccccc1:

C-C: [CH]=CC(N)=O + [c]1ccccc1 (phenyl radical); 490
C-H: NC(=O)C=Cc1cc[c]cc1 + [H] (hydrogen atom); 473
C-H: NC(=O)C=Cc1c[c]ccc1 + [H] (hydrogen atom); 471
C-H: NC(=O)C=Cc1[c]cccc1 + [H] (hydrogen atom); 468
N-H: [NH]C(=O)C=Cc1ccccc1 + [H] (hydrogen atom); 464
C-H: NC(=O)[C]=Cc1ccccc1 + [H] (hydrogen atom); 461
C-H: NC(=O)C=[C]c1ccccc1 + [H] (hydrogen atom); 433
C-C: N[C]=O + [CH]=Cc1ccccc1; 418
C-N: [NH2] (amino radical) + O=[C]C=Cc1ccccc1; 408

NC(=O)c1cccc(C=CCCO)c1:

C-C: NC(=O)c1c[c]ccc1 + [CH]=CCCO; 490
C-H: NC(=O)c1c[c]cc(C=CCCO)c1 + [H] (hydrogen atom); 472
C-H: NC(=O)c1cc[c]c(C=CCCO)c1 + [H] (hydrogen atom); 470
C-H: NC(=O)c1[c]ccc(C=CCCO)c1 + [H] (hydrogen atom); 465
N-H: [NH]C(=O)c1cccc(C=CCCO)c1 + [H] (hydrogen atom); 463
C-H: NC(=O)c1[c]c(C=CCCO)ccc1 + [H] (hydrogen atom); 453
C-H: NC(=O)c1cccc(C=[C]CCO)c1 + [H] (hydrogen atom); 450
O-H: NC(=O)c1cccc(C=CCC[O])c1 + [H] (hydrogen atom); 444
C-H: NC(=O)c1cccc([C]=CCCO)c1 + [H] (hydrogen atom); 437
C-C: [CH]=Cc1cccc(C(N)=O)c1 + [CH2]CO; 428
C-C: N[C]=O + OCCC=Cc1c[c]ccc1; 421
C-N: [NH2] (amino radical) + O=[C]c1cccc(C=CCCO)c1; 411
C-O: [CH2]CC=Cc1cccc(C(N)=O)c1 + [OH] (hydroxyl radical); 401
C-H: NC(=O)c1cccc(C=CC[CH]O)c1 + [H] (hydrogen atom); 398
C-H: NC(=O)c1cccc(C=C[CH]CO)c1 + [H] (hydrogen atom); 350
C-C: [CH2]C=Cc1cccc(C(N)=O)c1 + [CH2]O; 287

NC=Cc1cccc(N)c1:

C-C: [CH]=CN + Nc1c[c]ccc1; 494
C-H: NC=Cc1cc[c]c(N)c1 + [H] (hydrogen atom); 475
C-H: NC=Cc1c[c]cc(N)c1 + [H] (hydrogen atom); 469
C-H: NC=Cc1[c]ccc(N)c1 + [H] (hydrogen atom); 464
C-H: NC=Cc1[c]c(N)ccc1 + [H] (hydrogen atom); 463
C-H: NC=[C]c1cccc(N)c1 + [H] (hydrogen atom); 448
C-H: N[C]=Cc1cccc(N)c1 + [H] (hydrogen atom); 447
C-N: NC=Cc1c[c]ccc1 + [NH2] (amino radical); 434
C-N: [NH2] (amino radical) + [CH]=Cc1cccc(N)c1; 429
N-H: [NH]c1cccc(C=CN)c1 + [H] (hydrogen atom); 379
N-H: [NH]C=Cc1cccc(N)c1 + [H] (hydrogen atom); 349

NC=Cc1ccccc1:

C-C: [CH]=CN + [c]1ccccc1 (phenyl radical); 493
C-H: NC=Cc1cc[c]cc1 + [H] (hydrogen atom); 472
C-H: NC=Cc1c[c]ccc1 + [H] (hydrogen atom); 469
C-H: NC=Cc1[c]cccc1 + [H] (hydrogen atom); 459
C-H: N[C]=Cc1ccccc1 + [H] (hydrogen atom); 446
C-H: NC=[C]c1ccccc1 + [H] (hydrogen atom); 445
C-N: [NH2] (amino radical) + [CH]=Cc1ccccc1; 429
N-H: [NH]C=Cc1ccccc1 + [H] (hydrogen atom); 349

NCC=Cc1cccc(-c2ccccc2)c1:

C-C: NCC=Cc1c[c]ccc1 + [c]1ccccc1 (phenyl radical); 494
C-C: [CH]=CCN + [c]1cccc(-c2ccccc2)c1; 488
C-H: NCC=Cc1cccc(-c2cc[c]cc2)c1 + [H] (hydrogen atom); 473
C-H: NCC=Cc1cc[c]c(-c2ccccc2)c1 + [H] (hydrogen atom); 472
C-H: NCC=Cc1cccc(-c2c[c]ccc2)c1 + [H] (hydrogen atom); 471
C-H: NCC=Cc1c[c]cc(-c2ccccc2)c1 + [H] (hydrogen atom); 471
C-H: NCC=Cc1[c]ccc(-c2ccccc2)c1 + [H] (hydrogen atom); 471
C-H: NCC=Cc1cccc(-c2[c]cccc2)c1 + [H] (hydrogen atom); 470
C-H: NCC=Cc1[c]c(-c2ccccc2)ccc1 + [H] (hydrogen atom); 469
C-H: NC[C]=Cc1cccc(-c2ccccc2)c1 + [H] (hydrogen atom); 451
C-H: NCC=[C]c1cccc(-c2ccccc2)c1 + [H] (hydrogen atom); 436
N-H: [NH]CC=Cc1cccc(-c2ccccc2)c1 + [H] (hydrogen atom); 421
C-C: [CH2]N + [CH]=Cc1cccc(-c2ccccc2)c1; 396
C-H: N[CH]C=Cc1cccc(-c2ccccc2)c1 + [H] (hydrogen atom); 306
C-N: [NH2] (amino radical) + [CH2]C=Cc1cccc(-c2ccccc2)c1; 278

NCC=Cc1cccc(C(=O)O)c1:

C-C: [CH]=CCN + O=C(O)c1c[c]ccc1; 490
C-H: NCC=Cc1cc[c]c(C(=O)O)c1 + [H] (hydrogen atom); 478
C-H: NCC=Cc1[c]c(C(=O)O)ccc1 + [H] (hydrogen atom); 474
C-H: NCC=Cc1c[c]cc(C(=O)O)c1 + [H] (hydrogen atom); 472
C-H: NCC=Cc1[c]ccc(C(=O)O)c1 + [H] (hydrogen atom); 470
C-O: NCC=Cc1cccc([C]=O)c1 + [OH] (hydroxyl radical); 458
O-H: NCC=Cc1cccc(C([O])=O)c1 + [H] (hydrogen atom); 458
C-H: NC[C]=Cc1cccc(C(=O)O)c1 + [H] (hydrogen atom); 452
C-C: NCC=Cc1c[c]ccc1 + O=[C]O; 447
C-H: NCC=[C]c1cccc(C(=O)O)c1 + [H] (hydrogen atom); 434
N-H: [NH]CC=Cc1cccc(C(=O)O)c1 + [H] (hydrogen atom); 420
C-C: [CH2]N + [CH]=Cc1cccc(C(=O)O)c1; 392
C-H: N[CH]C=Cc1cccc(C(=O)O)c1 + [H] (hydrogen atom); 306
C-N: [NH2] (amino radical) + [CH2]C=Cc1cccc(C(=O)O)c1; 279